Geometry, calculated (gas phase, Å, at the energy minimum):

CP(C)/C=C\[C@@H]1C[C@@H]1OC(F)(F)F, C8H12F3OP

Rotational constants (GHz): 1.259, 0.338, 0.297

25
C8H12F3OP
C 0.72 0.05 -0.72
H -2.60 0.15 -2.98
H -2.24 -2.67 -0.31
F 3.61 -1.03 2.31
O 2.79 0.66 1.26
H -3.95 -0.61 -2.12
C 1.80 2.33 -0.22
C -0.36 -0.66 -1.06
C 1.75 1.61 1.06
C 2.59 -0.19 2.27
H 1.56 3.38 -0.23
C -2.87 -0.62 -2.25
H -2.56 -1.59 -2.63
H 2.57 2.02 -0.91
H -1.99 -1.81 1.22
H 1.47 2.13 1.97
C -2.51 -1.78 0.26
P -2.07 -0.24 -0.63
H -0.20 -1.58 -1.62
H -0.29 1.71 0.26
C 0.69 1.32 0.03
F 1.46 -0.90 2.13
H -3.58 -1.80 0.45
F 2.50 0.43 3.45
H 1.70 -0.31 -0.99

CP(C)/C=C/[C@@H]1C[C@@H]1P(C)C, C9H18P2

Rotational constants (GHz): 1.642, 0.328, 0.295

29
C9H18P2
C -1.89 -0.66 -2.31
H -1.82 -1.15 -1.34
C 0.50 0.39 0.53
P -1.11 1.00 -2.20
C 1.27 0.24 -0.71
H -0.71 0.66 -4.60
H 2.00 -0.56 -0.69
C -1.11 1.46 -3.98
H -0.24 1.19 0.56
H 0.99 -0.16 -2.86
P -0.33 -0.14 3.12
C -0.84 -1.88 3.42
H 1.75 -0.88 4.23
H 2.62 1.49 -1.96
H -1.59 -2.17 2.68
H -2.94 -0.56 -2.58
H 1.56 0.89 4.25
H 0.00 -2.57 3.36
H -1.40 -1.29 -3.06
H 1.39 -1.19 1.59
H 1.26 2.41 -1.15
C 1.64 1.46 -1.51
C 0.65 -0.39 1.61
C 0.63 0.49 -2.07
H -1.29 -1.96 4.40
H -2.13 1.68 -4.30
H 0.61 -0.11 5.35
H -0.52 2.36 -4.12
C 1.04 -0.06 4.35

CP(C)/C=C/[C@@H]1C[C@H]1P(C)C, C9H18P2

Rotational constants (GHz): 1.936, 0.275, 0.254

29
C9H18P2
H 2.74 -0.86 -1.68
H -1.98 -0.43 3.77
C 2.12 -0.06 -1.32
H 1.72 0.63 4.42
H 0.31 1.05 -1.93
H 1.50 -0.19 -4.76
H 0.83 -1.48 -0.23
C 0.71 0.04 -1.84
H -0.01 0.72 -4.57
H -2.01 -1.26 -1.89
H -0.03 -0.98 2.05
H -0.00 -0.83 -5.42
H 0.36 0.97 5.51
H -2.29 1.14 4.54
P -0.28 1.26 3.19
C 0.65 0.48 4.57
H -2.66 0.91 2.83
C 0.43 -0.28 -4.59
P 0.12 -1.19 -3.03
C 0.97 -0.42 -0.41
H 0.44 -0.59 4.65
H 0.77 1.54 0.52
H -2.21 -1.48 -3.62
H 2.64 0.87 -1.11
C 0.62 0.48 0.69
C 0.13 0.08 1.87
H -1.94 0.15 -2.97
C -1.68 -0.91 -2.86
C -1.96 0.65 3.62

CP(C)/C=C\[C@@H]1C[C@@H]1P(C)C, C9H18P2

Rotational constants (GHz): 1.769, 0.343, 0.310

29
C9H18P2
C -0.62 0.98 0.25
H 1.06 2.25 0.91
C -0.90 -0.13 -0.67
H -1.50 -2.08 -1.11
H -1.16 2.53 -1.23
C 2.55 3.26 -1.37
H -3.28 -3.34 0.28
C -1.32 -1.36 -0.32
H 3.28 1.00 0.31
H -0.80 -4.05 0.47
H -4.01 -1.90 1.04
H -3.51 -3.26 2.04
C -3.26 -2.68 1.15
H 3.77 0.46 -1.31
H -1.25 3.10 0.50
C -0.58 -3.44 1.35
H 2.94 3.48 -0.37
C 0.57 1.90 0.01
H -0.78 -4.03 2.24
P -1.60 -1.91 1.39
H 0.47 -3.18 1.34
C -0.84 2.39 -0.21
H -0.76 0.09 -1.72
H 3.39 3.24 -2.07
H -0.82 0.78 1.30
C 2.92 0.58 -0.64
H 2.49 -0.40 -0.45
H 1.88 4.06 -1.67
P 1.66 1.66 -1.43

CP(C)/C=C\[C@@H]1C[C@H]1P(C)C, C9H18P2

Rotational constants (GHz): 1.626, 0.344, 0.309

29
C9H18P2
H 2.06 0.16 -1.19
H 0.31 1.98 -1.32
H 0.87 -0.81 3.17
H -0.91 3.07 0.79
C -2.23 3.38 -1.78
H 1.37 -4.31 0.12
H 1.09 -4.63 1.84
C -0.34 0.24 -2.51
H -2.28 3.21 -2.85
C -0.08 -0.18 -1.09
C 1.20 -1.83 2.95
P -2.14 1.77 -0.90
C -1.75 2.38 0.79
C 1.50 -3.91 1.13
C 1.71 -1.28 0.29
H -2.63 2.88 1.21
H -0.84 -0.80 -0.63
H 0.77 -2.50 3.70
P 0.60 -2.31 1.28
H 0.52 0.34 -3.17
C -0.48 1.25 -1.40
H 2.57 -3.79 1.32
H 2.77 -1.34 0.49
C 1.31 -0.43 -0.67
H -1.24 -0.12 -2.98
H -1.51 1.53 1.43
H -3.13 3.92 -1.48
H -1.36 4.01 -1.57
H 2.29 -1.87 3.02